Computed effects of one substituent (isolated molecules, 298.15 K, from a machine-learned potential, ±0.5 kcal/mol)

**Bond dissociation enthalpy**

substituent	molecule	product	bond dissociation enthalpy (kcal/mol)
dimethylamino	CN(C)COC(=O)c1cccc(C(N)=O)c1	CN(C)CO[C]=O + NC(=O)c1c[c]ccc1	106.3
methoxy	COCOC(=O)c1cccc(C(N)=O)c1	COCO[C]=O + NC(=O)c1c[c]ccc1	106.8
methylthio	CSCOC(=O)c1cccc(C(N)=O)c1	CSCO[C]=O + NC(=O)c1c[c]ccc1	107.5
fluoro	NC(=O)c1cccc(C(=O)OCF)c1	NC(=O)c1c[c]ccc1 + O=[C]OCF	108.0
carbamoyl	NC(=O)COC(=O)c1cccc(C(N)=O)c1	NC(=O)CO[C]=O + NC(=O)c1c[c]ccc1	108.4
acetoxy	CC(=O)OCOC(=O)c1cccc(C(N)=O)c1	CC(=O)OCO[C]=O + NC(=O)c1c[c]ccc1	108.5
ethynyl	C#CCOC(=O)c1cccc(C(N)=O)c1	C#CCO[C]=O + NC(=O)c1c[c]ccc1	108.6
chloro	NC(=O)c1cccc(C(=O)OCCl)c1	NC(=O)c1c[c]ccc1 + O=[C]OCCl	108.7
bromo	NC(=O)c1cccc(C(=O)OCBr)c1	NC(=O)c1c[c]ccc1 + O=[C]OCBr	109.1
methoxycarbonyl	COC(=O)COC(=O)c1cccc(C(N)=O)c1	COC(=O)CO[C]=O + NC(=O)c1c[c]ccc1	109.5
trifluoromethyl	NC(=O)c1cccc(C(=O)OCC(F)(F)F)c1	NC(=O)c1c[c]ccc1 + O=[C]OCC(F)(F)F	109.6
nitro	NC(=O)c1cccc(C(=O)OC[N+](=O)[O-])c1	NC(=O)c1c[c]ccc1 + O=[C]OC[N+](=O)[O-]	111.3

substituent	molecule	product	bond dissociation enthalpy (kcal/mol)
dimethylamino	CN(C)c1ccc(CO)cc1	CN(C)c1c[c]c(CO)cc1 + [H]	112.2
benzyl	OCc1ccc(Cc2ccccc2)cc1	OCc1[c]cc(Cc2ccccc2)cc1 + [H]	112.5
aminomethyl	NCc1ccc(CO)cc1	NCc1c[c]c(CO)cc1 + [H]	112.5
methoxy	COc1ccc(CO)cc1	COc1c[c]c(CO)cc1 + [H]	112.6
methylthio	CSc1ccc(CO)cc1	CSc1c[c]c(CO)cc1 + [H]	112.6
phenyl	OCc1ccc(-c2ccccc2)cc1	OCc1[c]cc(-c2ccccc2)cc1 + [H]	112.6
methyl	Cc1ccc(CO)cc1	Cc1c[c]c(CO)cc1 + [H]	112.7
carbamoyl	NC(=O)c1ccc(CO)cc1	NC(=O)c1c[c]c(CO)cc1 + [H]	112.8
acetyl	CC(=O)c1ccc(CO)cc1	CC(=O)c1c[c]c(CO)cc1 + [H]	112.8
acetoxy	CC(=O)Oc1ccc(CO)cc1	CC(=O)Oc1c[c]c(CO)cc1 + [H]	112.9
dimethoxyphosphoryl	COP(=O)(OC)c1ccc(CO)cc1	COP(=O)(OC)c1c[c]c(CO)cc1 + [H]	113.2
nitro	O=[N+]([O-])c1ccc(CO)cc1	O=[N+]([O-])c1c[c]c(CO)cc1 + [H]	113.4

**Proton affinity**

substituent	molecule	product	proton affinity (kcal/mol)
nitro	O=[N+]([O-])c1ncc(S)cn1	O=[N+]([O-])c1ncc(S)c[nH+]1	201.4
chloro	Sc1cnc(Cl)nc1	Sc1cnc(Cl)[nH+]c1	207.7
methylsulfonyl	CS(=O)(=O)c1ncc(S)cn1	CS(=O)(=O)c1ncc(S)c[nH+]1	210.2
mercapto	Sc1cnc(S)nc1	Sc1cnc(S)[nH+]c1	212.3
amino	Nc1ncc(S)cn1	Nc1ncc(S)c[nH+]1	216.5
acetoxy	CC(=O)Oc1ncc(S)cn1	CC(=O)Oc1ncc(S)c[nH+]1	217.2
methoxycarbonyl	COC(=O)c1ncc(S)cn1	COC(=O)c1ncc(S)c[nH+]1	218.2
acetyl	CC(=O)c1ncc(S)cn1	CC(=O)c1ncc(S)c[nH+]1	218.3
ethyl	CCc1ncc(S)cn1	CCc1ncc(S)c[nH+]1	218.3
phenyl	Sc1cnc(-c2ccccc2)nc1	Sc1cnc(-c2ccccc2)[nH+]c1	219.3
hydroxymethyl	OCc1ncc(S)cn1	OCc1ncc(S)c[nH+]1	219.7
tert-butyl	CC(C)(C)c1ncc(S)cn1	CC(C)(C)c1ncc(S)c[nH+]1	220.1